## Computed reaction thermochemistry (gas phase, 298.15 K, from a machine-learned potential, ±0.8 kcal/mol)

reaction	type	ΔH (kcal/mol)
BrCC#CCc1ccccc1 + nitric acid (O[N+](=O)[O-]) ⇌ O=[N+]([O-])c1cccc(CC#CCBr)c1 + water (O)	nitration of the aromatic ring with nitric acid	-30.4